**Bond strengths, computed (gas phase, 298.15 K, some bonds left out, machine-learned potential, ±0.5 kcal/mol)**

NCC1CCCC(C(F)(F)F)N1

| bond | radicals formed | bond dissociation enthalpy (kcal/mol) |
| --- | --- | --- |
| C-N | amino radical ([NH2]) + [CH2]C1CCCC(C(F)(F)F)N1 | 87.7 |
| C-C | [CH2]N + FC(F)(F)C1CCC[CH]N1 | 78.2 |
| C-C | NCC1CCC[CH]N1 + F[C](F)F | 93.2 |
| C-F | NCC1CCCC([C](F)F)N1 + fluorine atom ([F]) | 127.5 |
| N-H | [NH]CC1CCCC(C(F)(F)F)N1 + hydrogen atom ([H]) | 101.4 |
| C-H | N[CH]C1CCCC(C(F)(F)F)N1 + hydrogen atom ([H]) | 92.5 |
| C-H | NC[C]1CCCC(C(F)(F)F)N1 + hydrogen atom ([H]) | 90.9 |
| C-H | NCC1[CH]CCC(C(F)(F)F)N1 + hydrogen atom ([H]) | 101.0 |
| C-H | NCC1C[CH]CC(C(F)(F)F)N1 + hydrogen atom ([H]) | 99.3 |
| C-H | NCC1CC[CH]C(C(F)(F)F)N1 + hydrogen atom ([H]) | 101.1 |
| C-H | NCC1CCC[C](C(F)(F)F)N1 + hydrogen atom ([H]) | 89.9 |
| N-H | NCC1CCCC(C(F)(F)F)[N]1 + hydrogen atom ([H]) | 96.3 |

NCC1CCCC(C=O)N1

| bond | radicals formed | bond dissociation enthalpy (kcal/mol) |
| --- | --- | --- |
| C-N | amino radical ([NH2]) + [CH2]C1CCCC(C=O)N1 | 87.0 |
| C-C | [CH2]N + O=CC1CCC[CH]N1 | 78.3 |
| C-C | NCC1CCC[CH]N1 + formyl radical ([CH]=O) | 75.6 |
| N-H | [NH]CC1CCCC(C=O)N1 + hydrogen atom ([H]) | 99.5 |
| C-H | N[CH]C1CCCC(C=O)N1 + hydrogen atom ([H]) | 92.2 |
| C-H | NC[C]1CCCC(C=O)N1 + hydrogen atom ([H]) | 92.6 |
| C-H | NCC1[CH]CCC(C=O)N1 + hydrogen atom ([H]) | 100.9 |
| C-H | NCC1C[CH]CC(C=O)N1 + hydrogen atom ([H]) | 98.9 |
| C-H | NCC1CC[CH]C(C=O)N1 + hydrogen atom ([H]) | 101.2 |
| C-H | NCC1CCCC([C]=O)N1 + hydrogen atom ([H]) | 89.3 |
| N-H | NCC1CCCC(C=O)[N]1 + hydrogen atom ([H]) | 95.3 |

NCC1CCCC(Cc2ccccc2)N1

| bond | radicals formed | bond dissociation enthalpy (kcal/mol) |
| --- | --- | --- |
| C-N | amino radical ([NH2]) + [CH2]C1CCCC(Cc2ccccc2)N1 | 86.1 |
| C-C | [CH2]N + [CH]1CCCC(Cc2ccccc2)N1 | 76.3 |
| C-C | NCC1CCC[CH]N1 + benzyl radical ([CH2]c1ccccc1) | 71.1 |
| C-C | [CH2]C1CCCC(CN)N1 + phenyl radical ([c]1ccccc1) | 103.4 |
| N-H | [NH]CC1CCCC(Cc2ccccc2)N1 + hydrogen atom ([H]) | 99.6 |
| C-H | N[CH]C1CCCC(Cc2ccccc2)N1 + hydrogen atom ([H]) | 91.0 |
| C-H | NC[C]1CCCC(Cc2ccccc2)N1 + hydrogen atom ([H]) | 91.0 |
| C-H | NCC1[CH]CCC(Cc2ccccc2)N1 + hydrogen atom ([H]) | 100.4 |
| C-H | NCC1C[CH]CC(Cc2ccccc2)N1 + hydrogen atom ([H]) | 99.0 |
| C-H | NCC1CC[CH]C(Cc2ccccc2)N1 + hydrogen atom ([H]) | 100.7 |
| C-H | NCC1CCC[C](Cc2ccccc2)N1 + hydrogen atom ([H]) | 90.8 |
| C-H | NCC1CCCC([CH]c2ccccc2)N1 + hydrogen atom ([H]) | 91.4 |
| C-H | NCC1CCCC(Cc2[c]cccc2)N1 + hydrogen atom ([H]) | 112.8 |
| C-H | NCC1CCCC(Cc2c[c]ccc2)N1 + hydrogen atom ([H]) | 112.5 |
| C-H | NCC1CCCC(Cc2cc[c]cc2)N1 + hydrogen atom ([H]) | 112.9 |
| N-H | NCC1CCCC(Cc2ccccc2)[N]1 + hydrogen atom ([H]) | 95.0 |

NCC1CCCC(Cl)N1

| bond | radicals formed | bond dissociation enthalpy (kcal/mol) |
| --- | --- | --- |
| C-N | amino radical ([NH2]) + [CH2]C1CCCC(Cl)N1 | 92.4 |
| C-C | [CH2]N + ClC1CCC[CH]N1 | 79.7 |
| C-Cl | NCC1CCC[CH]N1 + chlorine atom ([Cl]) | 83.9 |
| N-H | [NH]CC1CCCC(Cl)N1 + hydrogen atom ([H]) | 100.3 |
| C-H | N[CH]C1CCCC(Cl)N1 + hydrogen atom ([H]) | 93.7 |
| C-H | NC[C]1CCCC(Cl)N1 + hydrogen atom ([H]) | 92.0 |
| C-H | NCC1[CH]CCC(Cl)N1 + hydrogen atom ([H]) | 100.6 |
| C-H | NCC1C[CH]CC(Cl)N1 + hydrogen atom ([H]) | 99.8 |
| C-H | NCC1CCC[C](Cl)N1 + hydrogen atom ([H]) | 96.4 |
| N-H | NCC1CCCC(Cl)[N]1 + hydrogen atom ([H]) | 101.2 |

NCC1CCCC(N)N1

| bond | radicals formed | bond dissociation enthalpy (kcal/mol) |
| --- | --- | --- |
| C-N | amino radical ([NH2]) + [CH2]C1CCCC(N)N1 | 87.5 |
| C-C | [CH2]N + NC1CCC[CH]N1 | 77.4 |
| C-N | NCC1CCC[CH]N1 + amino radical ([NH2]) | 82.8 |
| N-H | [NH]CC1CCCC(N)N1 + hydrogen atom ([H]) | 100.9 |
| C-H | N[CH]C1CCCC(N)N1 + hydrogen atom ([H]) | 92.5 |
| C-H | NC[C]1CCCC(N)N1 + hydrogen atom ([H]) | 90.3 |
| C-H | NCC1[CH]CCC(N)N1 + hydrogen atom ([H]) | 100.8 |
| C-H | NCC1C[CH]CC(N)N1 + hydrogen atom ([H]) | 98.8 |
| C-H | NCC1CC[CH]C(N)N1 + hydrogen atom ([H]) | 101.5 |
| C-H | NCC1CCC[C](N)N1 + hydrogen atom ([H]) | 90.9 |
| N-H | [NH]C1CCCC(CN)N1 + hydrogen atom ([H]) | 101.6 |
| N-H | NCC1CCCC(N)[N]1 + hydrogen atom ([H]) | 96.6 |

NCC1CCCC([N+](=O)[O-])N1

| bond | radicals formed | bond dissociation enthalpy (kcal/mol) |
| --- | --- | --- |
| C-N | amino radical ([NH2]) + [CH2]C1CCCC([N+](=O)[O-])N1 | 88.1 |
| C-C | [CH2]N + O=[N+]([O-])C1CCC[CH]N1 | 79.9 |
| N-H | [NH]CC1CCCC([N+](=O)[O-])N1 + hydrogen atom ([H]) | 102.2 |
| C-H | N[CH]C1CCCC([N+](=O)[O-])N1 + hydrogen atom ([H]) | 93.4 |
| C-H | NC[C]1CCCC([N+](=O)[O-])N1 + hydrogen atom ([H]) | 91.9 |
| C-H | NCC1[CH]CCC([N+](=O)[O-])N1 + hydrogen atom ([H]) | 100.9 |
| C-H | NCC1C[CH]CC([N+](=O)[O-])N1 + hydrogen atom ([H]) | 99.6 |
| C-H | NCC1CC[CH]C([N+](=O)[O-])N1 + hydrogen atom ([H]) | 100.0 |
| N-H | NCC1CCCC([N+](=O)[O-])[N]1 + hydrogen atom ([H]) | 100.9 |
| C-N | NCC1CCC[CH]N1 + O=[N+][O-] | 59.8 |